# Bonds broken and formed, calculated (isolated molecules, 298.15 K, bond dissociation enthalpies in kJ/mol, ±1.9 kJ/mol)

COCNCC#N + Br (hydrogen bromide) -> CBr (bromomethane) + N#CCNCO
Broken: C-O in COCNCC#N 352.3, Br-H in Br (hydrogen bromide) 364.7
Formed: C-Br in CBr (bromomethane) 293.5, O-H in N#CCNCO 444.0
ΔH = 717.0 - 737.5 = -20.5 kJ/mol

COC(=O)c1ccco1 (2-methoxycarbonylfuran) + CCl (chloromethane) -> COC(C)=O (methyl acetate) + Clc1ccco1 (2-chlorofuran)
Broken: C-C in COC(=O)c1ccco1 (2-methoxycarbonylfuran) 476.1, C-Cl in CCl (chloromethane) 349.7
Formed: C-C in COC(C)=O (methyl acetate) 395.3, C-Cl in Clc1ccco1 (2-chlorofuran) 423.1
ΔH = 825.8 - 818.4 = 7.4 kJ/mol

O=C(O)C(F)Cl + [H][H] (hydrogen) -> Cl (hydrogen chloride) + O=C(O)CF
Broken: Cl-C in O=C(O)C(F)Cl 310.7, H-H in [H][H] (hydrogen) 435.4
Formed: Cl-H in Cl (hydrogen chloride) 431.1, C-H in O=C(O)CF 390.2
ΔH = 746.1 - 821.3 = -75.2 kJ/mol